## Calculated electron affinities of radicals (isolated molecules, 298.15 K, ±3 kJ/mol)

radical: anion, electron affinity (kJ/mol)
CN(c1cnnnc1)C1CNC2C1[N]CN2Cc1ncncn1: CN(c1cnnnc1)C1CNC2C1[N-]CN2Cc1ncncn1, 184
CN(c1cnnnc1)C1C[N]C2C1NCN2Cc1ncncn1: CN(c1cnnnc1)C1C[N-]C2C1NCN2Cc1ncncn1, 219